## Acidities (calculated, isolated molecules, 298.15 K, ±0.5 kcal/mol)

### NCN1CCOC(C=O)C1

{"ion_formed": "NCN1CCO[C-](C=O)C1", "atom": "C", "deprotonation_enthalpy_kcal_per_mol": 360.8}
{"ion_formed": "[NH-]CN1CCOC(C=O)C1", "atom": "N", "deprotonation_enthalpy_kcal_per_mol": 382.8}

### N#CC1CC=CCC1

{"ion_formed": "N#C[C-]1CC=CCC1", "atom": "C", "deprotonation_enthalpy_kcal_per_mol": 374.3}